# Conformers (calculated, gas phase, atoms numbered as in the SMILES, hydrogens last, ±0.004 eV)

## c1ccc(OC[C@@H]2C[C@H]3CCCCCC[C@H]32)cc1

conformer: shape | ΔE (eV)
- 1: C3-C4-O5-C6 -180°; C4-O5-C6-C7 180°; O5-C6-C7-C8 52° | 0.000
- 2: C3-C4-O5-C6 0°; C4-O5-C6-C7 180°; O5-C6-C7-C8 -72° | 0.011
- 3: C3-C4-O5-C6 -169°; C4-O5-C6-C7 73°; O5-C6-C7-C8 166° | 0.024
- 4: C3-C4-O5-C6 -179°; C4-O5-C6-C7 179°; O5-C6-C7-C8 52° | 0.047

## c1ccc(OCC2CC[C@@H]3CCC[C@H]3CC2)cc1

- 1: C3-C4-O5-C6 2°; C4-O5-C6-C7 175°; O5-C6-C7-C8 173° | 0.000
- 2: C3-C4-O5-C6 179°; C4-O5-C6-C7 178°; O5-C6-C7-C8 173° | 0.005
- 3: C3-C4-O5-C6 -179°; C4-O5-C6-C7 -180°; O5-C6-C7-C8 -59° | 0.019
- 4: C3-C4-O5-C6 5°; C4-O5-C6-C7 78°; O5-C6-C7-C8 63° | 0.025
- 5: C3-C4-O5-C6 -173°; C4-O5-C6-C7 75°; O5-C6-C7-C8 63° | 0.025

## c1ccc(OC[C@@H]2CC[C@H]3CCC[C@H]3CC2)cc1

- 1: C3-C4-O5-C6 3°; C4-O5-C6-C7 178°; O5-C6-C7-C8 -62° | 0.000
- 2: C3-C4-O5-C6 -180°; C4-O5-C6-C7 179°; O5-C6-C7-C8 66° | 0.010
- 3: C3-C4-O5-C6 177°; C4-O5-C6-C7 -77°; O5-C6-C7-C8 -59° | 0.030
- 4: C3-C4-O5-C6 -176°; C4-O5-C6-C7 77°; O5-C6-C7-C8 -177° | 0.036

## c1ccc(OC[C@H]2CC[C@H]3CCC[C@H]3CC2)cc1

- 1: C3-C4-O5-C6 0°; C4-O5-C6-C7 -179°; O5-C6-C7-C8 61° | 0.000
- 2: C3-C4-O5-C6 -1°; C4-O5-C6-C7 179°; O5-C6-C7-C8 171° | 0.025
- 3: C3-C4-O5-C6 1°; C4-O5-C6-C7 178°; O5-C6-C7-C8 -64° | 0.033
- 4: C3-C4-O5-C6 178°; C4-O5-C6-C7 -78°; O5-C6-C7-C8 174° | 0.049
- 5: C3-C4-O5-C6 9°; C4-O5-C6-C7 74°; O5-C6-C7-C8 62° | 0.049

## c1ccc(OC[C@@H]2CCC[C@H]3N[C@@H]3O2)cc1

- 1: C3-C4-O5-C6 -177°; C4-O5-C6-C7 179°; O5-C6-C7-C8 -57° | 0.000
- 2: C3-C4-O5-C6 -178°; C4-O5-C6-C7 178°; O5-C6-C7-C8 -65° | 0.006
- 3: C3-C4-O5-C6 2°; C4-O5-C6-C7 180°; O5-C6-C7-C8 -64° | 0.010
- 4: C3-C4-O5-C6 -177°; C4-O5-C6-C7 179°; O5-C6-C7-C8 -57° | 0.025

## c1ccc(OCC2CCCCCCC2)cc1

- 1: C3-C4-O5-C6 1°; C4-O5-C6-C7 178°; O5-C6-C7-C8 170° | 0.000
- 2: C3-C4-O5-C6 172°; C4-O5-C6-C7 -75°; O5-C6-C7-C8 172° | 0.021
- 3: C3-C4-O5-C6 2°; C4-O5-C6-C7 179°; O5-C6-C7-C8 -67° | 0.024
- 4: C3-C4-O5-C6 0°; C4-O5-C6-C7 180°; O5-C6-C7-C8 -59° | 0.042
- 5: C3-C4-O5-C6 4°; C4-O5-C6-C7 78°; O5-C6-C7-C8 58° | 0.077